# Computed conformers (isolated molecules, atoms numbered as in the SMILES, hydrogens last, machine-learned potential, ±0.4 kJ/mol)

## CCc1c(C(=O)OC)oc(C(Br)Br)c1C(=O)CC(C)=O

{"conformer": "1", "shape": "C1-C2-C3-C4 101°; C3-C4-C5-O6 -5°; C4-C5-O7-C8 179°; O9-C10-C11-Br12 46°; C10-C14-C15-O16 160°", "relative_energy_kj_per_mol": 0.00}
{"conformer": "2", "shape": "C1-C2-C3-C4 83°; C3-C4-C5-O6 -5°; C4-C5-O7-C8 -180°; O9-C10-C11-Br12 61°; C10-C14-C15-O16 18°", "relative_energy_kj_per_mol": 2.97}
{"conformer": "3", "shape": "C1-C2-C3-C4 84°; C3-C4-C5-O6 -3°; C4-C5-O7-C8 179°; O9-C10-C11-Br12 54°; C10-C14-C15-O16 31°", "relative_energy_kj_per_mol": 4.93}
{"conformer": "4", "shape": "C1-C2-C3-C4 88°; C3-C4-C5-O6 -6°; C4-C5-O7-C8 180°; O9-C10-C11-Br12 64°; C10-C14-C15-O16 1°", "relative_energy_kj_per_mol": 7.15}

## CCc1c(/C(CN)=N/c2nnsn2)nsc1[Si@@](C)(CBr)CB(O)O

{"conformer": "1", "shape": "C1-C2-C3-C4 -76°; C3-C4-C5-C6 177°; C4-C5-C6-N7 82°; C5-C6-N7-H32 57°; C5-N8-C9-N10 -133°", "relative_energy_kj_per_mol": 0.00}
{"conformer": "2", "shape": "C1-C2-C3-C4 85°; C3-C4-C5-C6 168°; C4-C5-C6-N7 82°; C5-C6-N7-H32 58°; C5-N8-C9-N10 -135°", "relative_energy_kj_per_mol": 1.92}
{"conformer": "3", "shape": "C1-C2-C3-C4 -73°; C3-C4-C5-C6 177°; C4-C5-C6-N7 80°; C5-C6-N7-H32 57°; C5-N8-C9-N10 57°", "relative_energy_kj_per_mol": 11.14}
{"conformer": "4", "shape": "C1-C2-C3-C4 78°; C3-C4-C5-C6 176°; C4-C5-C6-N7 79°; C5-C6-N7-H32 58°; C5-N8-C9-N10 57°", "relative_energy_kj_per_mol": 17.87}
{"conformer": "5", "shape": "C1-C2-C3-C4 -82°; C3-C4-C5-C6 -171°; C4-C5-C6-N7 -82°; C5-C6-N7-H32 62°; C5-N8-C9-N10 133°", "relative_energy_kj_per_mol": 18.94}

## CCc1c(C(F)(F)F)cc2n[nH]nc2c1CCc1ccccc1

{"conformer": "1", "shape": "C1-C2-C3-C4 96°; C3-C4-C5-F6 -57°; C14-C15-C16-C17 77°; C15-C16-C17-C18 67°; C16-C17-C18-C19 89°", "relative_energy_kj_per_mol": 0.00}
{"conformer": "2", "shape": "C1-C2-C3-C4 95°; C3-C4-C5-F6 -177°; C14-C15-C16-C17 92°; C15-C16-C17-C18 -60°; C16-C17-C18-C19 91°", "relative_energy_kj_per_mol": 3.82}
{"conformer": "3", "shape": "C1-C2-C3-C4 96°; C3-C4-C5-F6 66°; C14-C15-C16-C17 -60°; C15-C16-C17-C18 -65°; C16-C17-C18-C19 82°", "relative_energy_kj_per_mol": 5.28}
{"conformer": "4", "shape": "C1-C2-C3-C4 96°; C3-C4-C5-F6 -56°; C14-C15-C16-C17 85°; C15-C16-C17-C18 178°; C16-C17-C18-C19 86°", "relative_energy_kj_per_mol": 5.46}

## CCc1c(C(N)=O)ccc2cccc(OC(F)(F)F)c12

{"conformer": "1", "shape": "C1-C2-C3-C4 100°; C3-C4-C5-N6 122°; C4-C5-N6-H26 -14°; C13-C14-O15-C16 76°; C14-O15-C16-F17 170°", "relative_energy_kj_per_mol": 0.00}
{"conformer": "2", "shape": "C1-C2-C3-C4 97°; C3-C4-C5-N6 123°; C4-C5-N6-H26 -14°; C13-C14-O15-C16 -43°; C14-O15-C16-F17 79°", "relative_energy_kj_per_mol": 2.28}
{"conformer": "3", "shape": "C1-C2-C3-C4 103°; C3-C4-C5-N6 -80°; C4-C5-N6-H26 -177°; C13-C14-O15-C16 75°; C14-O15-C16-F17 170°", "relative_energy_kj_per_mol": 4.15}

## CCc1c(CC(=O)n2cncn2)ncnc1SC

{"conformer": "1", "shape": "C1-C2-C3-C4 -89°; C3-C4-C5-C6 158°; C4-C5-C6-O7 114°; C5-C6-N8-C9 171°; N15-C16-S17-C18 0°", "relative_energy_kj_per_mol": 0.00}
{"conformer": "2", "shape": "C1-C2-C3-C4 83°; C3-C4-C5-C6 146°; C4-C5-C6-O7 117°; C5-C6-N8-C9 172°; N15-C16-S17-C18 0°", "relative_energy_kj_per_mol": 2.87}
{"conformer": "3", "shape": "C1-C2-C3-C4 91°; C3-C4-C5-C6 176°; C4-C5-C6-O7 105°; C5-C6-N8-C9 173°; N15-C16-S17-C18 0°", "relative_energy_kj_per_mol": 3.03}
{"conformer": "4", "shape": "C1-C2-C3-C4 91°; C3-C4-C5-C6 80°; C4-C5-C6-O7 -1°; C5-C6-N8-C9 -179°; N15-C16-S17-C18 1°", "relative_energy_kj_per_mol": 3.85}
{"conformer": "5", "shape": "C1-C2-C3-C4 91°; C3-C4-C5-C6 82°; C4-C5-C6-O7 -8°; C5-C6-N8-C9 -179°; N15-C16-S17-C18 1°", "relative_energy_kj_per_mol": 3.90}

## CCc1c(CCO)ncc(C#CO)c1C(=O)OC

{"conformer": "1", "shape": "C1-C2-C3-C4 -87°; C3-C4-C5-C6 -173°; C4-C5-C6-O7 -65°; C5-C6-O7-H28 66°; C10-C14-C15-O16 106°; hydrogen bond O7-H···N8 2.10 Å", "relative_energy_kj_per_mol": 0.00}
{"conformer": "2", "shape": "C1-C2-C3-C4 -93°; C3-C4-C5-C6 167°; C4-C5-C6-O7 67°; C5-C6-O7-H28 -64°; C10-C14-C15-O16 -111°; hydrogen bond O7-H···N8 2.07 Å", "relative_energy_kj_per_mol": 0.49}
{"conformer": "3", "shape": "C1-C2-C3-C4 88°; C3-C4-C5-C6 176°; C4-C5-C6-O7 64°; C5-C6-O7-H28 -66°; C10-C14-C15-O16 99°; hydrogen bond O7-H···N8 2.10 Å", "relative_energy_kj_per_mol": 1.41}
{"conformer": "4", "shape": "C1-C2-C3-C4 83°; C3-C4-C5-C6 101°; C4-C5-C6-O7 -68°; C5-C6-O7-H28 169°; C10-C14-C15-O16 74°", "relative_energy_kj_per_mol": 9.74}
{"conformer": "5", "shape": "C1-C2-C3-C4 -86°; C3-C4-C5-C6 -92°; C4-C5-C6-O7 179°; C5-C6-O7-H28 66°; C10-C14-C15-O16 108°", "relative_energy_kj_per_mol": 11.09}